## Geometry (computed, isolated molecules, Å, at the energy minimum)

13
C3H5BBrNO2
N 1.5049 0.0339 2.8945
H -2.0927 0.3395 -3.0514
H 1.3322 -0.3034 0.1388
C 0.5131 0.1515 2.0922
O -2.0683 0.4610 -2.0995
H -1.6026 0.4693 0.5714
Br 3.1551 -0.4527 2.0952
B -0.9010 0.0279 -1.5587
C 0.4199 -0.0224 0.6503
H -0.4050 0.4324 2.6071
O 0.0461 -0.4965 -2.3873
C -0.7345 0.1718 -0.0094
H 0.8327 -0.8124 -1.9432

Structure: OB(O)/C=C/C=N\Br

39
C13H19N3O3Si
O -0.8250 3.3254 1.0961
C -0.7612 0.7976 -0.1563
H 0.7015 2.3662 1.9321
C -2.0038 1.6946 -0.2002
N 1.1616 -2.7840 -0.3096
H 0.7667 -0.8825 3.9911
H -1.0357 0.5187 1.9906
H 2.3624 1.4053 0.6843
H -2.9108 1.0848 -0.2021
H 1.3319 -0.6448 -4.0713
H 0.4401 -2.3839 3.1153
C -1.6407 -1.0504 -1.6490
O 2.9872 -2.3823 -1.3602
C -2.0888 2.6668 0.9596
H -0.9367 4.0797 1.6775
H 2.1054 -1.8660 3.3927
C 1.7684 -1.6334 0.2037
H -1.9881 2.2552 -1.1366
H 1.1420 0.8149 -2.0937
H -0.3842 -2.3781 -4.5034
H 3.0540 0.8157 2.1756
H -2.2909 -2.6282 -2.9445
H -2.4716 -1.1825 -0.9673
Si 1.0627 -0.5516 1.5807
C 2.1061 1.0124 1.6728
N 2.8778 -1.3932 -0.4327
N 1.8826 -3.2212 -1.2342
O 1.4140 1.9884 2.4646
H 0.0984 1.4716 -0.1913
H -2.8732 3.4002 0.7653
C -0.4699 -1.7306 -3.6426
H -1.3241 -0.9283 1.0480
C -0.6782 -0.0508 1.1272
C -1.5405 -1.8711 -2.7652
C -0.6773 -0.0735 -1.3899
C 0.4924 -0.7583 -3.3999
C 0.3835 0.0655 -2.2832
C 1.0980 -1.5161 3.1674
H -2.3357 2.1478 1.8887

Structure: C[Si@](CO)(C[C@H](CCO)c1ccccc1)c1nnon1

22
C6H12N2OS
H -1.0629 -0.5883 -2.1420
N -1.0448 -2.1197 0.7593
H -1.8758 -2.5246 -1.0987
H 1.0911 -0.4049 -0.9791
C 0.1333 0.0542 0.8718
H 0.1465 1.5091 -2.2684
C 0.1476 1.5069 -1.1789
N -1.0282 -0.6203 -1.1290
H 0.4283 2.8901 0.9583
C 0.0610 -1.3872 1.3668
H 2.1990 3.0625 0.8159
H -0.7625 2.0089 -0.8285
H -0.7552 0.5957 1.2115
H -0.1024 -2.5334 -1.0177
S 1.6043 0.8820 1.5254
H -0.0418 -1.4157 2.4509
C 0.1583 0.0806 -0.6532
H 0.9912 -1.9010 1.1100
C -1.0103 -2.0149 -0.6805
H -1.9222 -1.7368 1.0906
O 1.2951 2.2372 -0.7865
C 1.3503 2.4196 0.6019

Structure: C1NC[C@H]2SCOC[C@@H]2N1

38
C11H14N6O5S2
C 2.1655 -0.3678 -0.0293
C -0.6724 2.1323 1.4383
H -2.2217 -0.5103 -2.7480
C 2.5444 1.7991 1.1706
H 1.9977 -0.7849 -1.0243
C -1.4940 -1.2944 -2.5533
H -0.6847 -0.3756 -0.7638
C 1.8552 -2.9762 1.1264
O -2.1754 -1.5577 1.3081
H -1.9013 -2.2542 -2.8660
H 2.9066 1.4402 -0.8656
H -0.5159 3.1444 1.8109
O 3.2529 2.1611 3.1120
C -1.1795 2.2724 -1.1232
O -3.4413 -0.2991 -0.4233
N 2.7606 -3.6667 1.3269
N 2.8857 3.3804 2.5503
S -2.6063 -1.3971 -0.0472
C -0.3239 2.0302 -0.0098
H -2.2141 2.5751 -1.1122
N 2.4638 3.1626 1.3903
C 0.7290 -2.0713 0.8402
H -0.0310 -2.1641 1.6101
H -0.5962 -1.0812 -3.1288
N -0.5973 2.0502 -2.2712
C 2.1584 1.1555 -0.1205
O 0.6996 1.6539 -1.9524
H 3.1172 -0.7322 0.3624
H -1.7185 1.8709 1.5875
H -3.2877 -3.5109 0.1508
H -0.0751 1.4456 2.0341
C -1.1446 -1.3146 -1.0740
N -3.3476 -2.7711 -0.5321
H -4.2835 -2.5938 -0.8641
N 3.0216 1.1809 2.2062
S 0.0151 -2.6569 -0.7493
O 1.1034 -0.7285 0.8426
C 0.8352 1.6537 -0.6092

Structure: Cc1cnoc1[C@H](CO[C@H](C#N)S[C@@H](C)S(N)(=O)=O)c1nnon1

38
C11H14N6O5S2
C 2.1743 1.4653 1.3768
N 2.2349 2.2874 -4.2821
H 0.6423 3.8446 0.3017
O 2.3183 -0.0171 -0.1696
H -3.6302 -0.9428 2.1126
H -1.5451 -1.0851 -0.9679
H -0.6250 2.7503 -0.2521
C -1.6272 -2.9414 -1.9365
C 0.1560 2.8882 0.4926
H 1.7295 -1.1622 -2.4247
S -1.2766 -2.7819 0.6906
C -1.0197 -2.0404 -0.9411
H 0.3757 -1.1177 1.1561
H 0.3999 -1.3637 3.6591
H 0.7158 -2.8949 2.8254
O 0.9573 2.8353 -4.3763
C 1.2918 0.7975 -0.4875
H -0.3199 2.9314 1.4702
O -1.9504 0.3562 0.6663
H 0.0811 -1.1452 -3.0761
N -2.8459 -0.7707 2.7232
C 0.6880 -0.9660 -2.1841
N -2.0908 -3.6277 -2.7433
S -1.5565 -0.1173 1.9624
N 0.1640 2.2422 -3.4517
O -0.9318 0.7688 2.8941
C -0.4764 -1.5205 1.7071
C -0.0339 -2.1333 3.0251
C 0.5243 0.4940 -1.7363
H -0.5258 0.7139 -1.5344
O 0.3575 -1.8860 -1.1548
H -3.0782 -0.2559 3.5592
C 0.9419 1.3955 -2.8494
N 2.2228 1.4281 -3.3701
H 2.4190 1.9728 2.2958
H -0.8758 -2.5894 3.5427
N 2.8725 0.4159 1.0316
C 1.1426 1.7721 0.4455

Structure: Cc1cnoc1[C@H](CO[C@@H](C#N)S[C@H](C)S(N)(=O)=O)c1nnon1

38
C11H14N6O5S2
H -3.9454 1.1146 0.6108
H 0.9280 1.9922 1.1629
H 0.5310 -0.4917 -3.8119
O -1.7848 -2.0620 -1.3237
C 1.2410 -1.0440 -0.6841
H -3.6090 -1.5920 1.2190
C -0.7943 1.3640 -2.1842
C -1.8425 -0.7113 -1.3297
H 0.0274 -1.8934 -2.8454
C -2.9632 1.1165 0.1426
C 0.2154 -0.8191 -2.8247
C 2.2332 -0.6111 1.9113
H 0.3030 -0.8195 -0.1773
N -1.0954 2.3336 -2.9931
N 0.9164 1.8200 2.1605
H 1.9758 -1.6689 1.9974
C -1.0847 -0.0718 -2.4554
C -2.6095 -0.2634 -0.3028
N -2.5295 -2.5398 -0.2494
C -2.9994 -1.4756 0.3379
O 0.8255 0.1610 3.9706
H 3.7591 0.7615 2.6015
O 1.3114 -0.5074 -1.9812
O -0.6322 3.4509 -2.3822
H -1.7086 -0.1007 -3.3527
N -0.1450 1.8409 -1.0566
O -0.3419 -0.2489 1.8118
H 4.2981 -0.9068 2.4079
S 2.5869 -0.1888 0.1934
H -2.2409 1.4752 0.8756
N -0.0504 3.0855 -1.1764
C 1.4541 -2.5010 -0.6823
H 3.2722 -0.4602 3.7874
H 1.6178 2.3177 2.6877
S 0.7783 0.2496 2.5487
C 3.4704 -0.2818 2.7344
N 1.6305 -3.6440 -0.6615
H -2.9989 1.8198 -0.6868

Structure: Cc1cnoc1[C@H](CO[C@@H](C#N)S[C@@H](C)S(N)(=O)=O)c1nnon1